**Bond dissociation enthalpies, calculated (gas phase, 298.15 K, ±3 kJ/mol)**

**Nc1ccc2cc[nH]c2c1**

| bond | radicals formed | bond dissociation enthalpy (kJ/mol) |
| --- | --- | --- |
| C-N | [NH2] + [c]1ccc2cc[nH]c2c1 | 431 |
| N-H | [NH]c1ccc2cc[nH]c2c1 + [H] | 365 |
| C-H | Nc1[c]cc2cc[nH]c2c1 + [H] | 475 |
| C-H | Nc1c[c]c2cc[nH]c2c1 + [H] | 472 |
| C-H | Nc1ccc2[c]c[nH]c2c1 + [H] | 501 |
| C-H | Nc1ccc2c[c][nH]c2c1 + [H] | 499 |
| N-H | Nc1ccc2c(c1)[N]C=C2 + [H] | 367 |
| C-H | Nc1[c]c2[nH]ccc2cc1 + [H] | 478 |

**O=C(O)c1c[nH]c2cc(-c3ccccc3)ccc12**

| bond | radicals formed | bond dissociation enthalpy (kJ/mol) |
| --- | --- | --- |
| C-O | O=[C]c1c[nH]c2cc(-c3ccccc3)ccc12 + [OH] | 456 |
| C-C | O=[C]O + [c]1c[nH]c2cc(-c3ccccc3)ccc12 | 489 |
| C-C | O=C(O)c1c[nH]c2c[c]ccc12 + [c]1ccccc1 | 495 |
| O-H | [O]C(=O)c1c[nH]c2cc(-c3ccccc3)ccc12 + [H] | 459 |
| C-H | O=C(O)c1[c][nH]c2cc(-c3ccccc3)ccc12 + [H] | 503 |
| N-H | O=C(O)C1=C[N]c2cc(-c3ccccc3)ccc21 + [H] | 392 |
| C-H | O=C(O)c1c[nH]c2[c]c(-c3ccccc3)ccc12 + [H] | 476 |
| C-H | O=C(O)c1c[nH]c2cc(-c3[c]cccc3)ccc12 + [H] | 471 |
| C-H | O=C(O)c1c[nH]c2cc(-c3c[c]ccc3)ccc12 + [H] | 471 |
| C-H | O=C(O)c1c[nH]c2cc(-c3cc[c]cc3)ccc12 + [H] | 473 |
| C-H | O=C(O)c1c[nH]c2cc(-c3ccccc3)[c]cc12 + [H] | 472 |
| C-H | O=C(O)c1c[nH]c2cc(-c3ccccc3)c[c]c12 + [H] | 480 |

**O=C(O)c1c[nH]c2cc(C3CC3)ccc12**

| bond | radicals formed | bond dissociation enthalpy (kJ/mol) |
| --- | --- | --- |
| C-O | O=[C]c1c[nH]c2cc(C3CC3)ccc12 + [OH] | 455 |
| C-C | O=[C]O + [c]1c[nH]c2cc(C3CC3)ccc12 | 489 |
| C-C | O=C(O)c1c[nH]c2c[c]ccc12 + [CH]1CC1 | 472 |
| O-H | [O]C(=O)c1c[nH]c2cc(C3CC3)ccc12 + [H] | 458 |
| C-H | O=C(O)c1[c][nH]c2cc(C3CC3)ccc12 + [H] | 503 |
| N-H | O=C(O)C1=C[N]c2cc(C3CC3)ccc21 + [H] | 389 |
| C-H | O=C(O)c1c[nH]c2[c]c(C3CC3)ccc12 + [H] | 475 |
| C-H | O=C(O)c1c[nH]c2cc([C]3CC3)ccc12 + [H] | 406 |
| C-H | O=C(O)c1c[nH]c2cc(C3[CH]C3)ccc12 + [H] | 452 |
| C-H | O=C(O)c1c[nH]c2cc(C3CC3)[c]cc12 + [H] | 470 |
| C-H | O=C(O)c1c[nH]c2cc(C3CC3)c[c]c12 + [H] | 479 |

**O=C(O)c1c[nH]c2cc(F)ccc12**

| bond | radicals formed | bond dissociation enthalpy (kJ/mol) |
| --- | --- | --- |
| C-O | O=[C]c1c[nH]c2cc(F)ccc12 + [OH] | 456 |
| C-C | O=[C]O + Fc1ccc2[c]c[nH]c2c1 | 488 |
| C-F | O=C(O)c1c[nH]c2c[c]ccc12 + [F] | 529 |
| O-H | [O]C(=O)c1c[nH]c2cc(F)ccc12 + [H] | 460 |
| C-H | O=C(O)c1[c][nH]c2cc(F)ccc12 + [H] | 505 |
| N-H | O=C(O)C1=C[N]c2cc(F)ccc21 + [H] | 394 |
| C-H | O=C(O)c1c[nH]c2[c]c(F)ccc12 + [H] | 487 |
| C-H | O=C(O)c1c[nH]c2cc(F)[c]cc12 + [H] | 483 |
| C-H | O=C(O)c1c[nH]c2cc(F)c[c]c12 + [H] | 482 |

**O=C(O)c1c[nH]c2cc([N+](=O)[O-])ccc12**

| bond | radicals formed | bond dissociation enthalpy (kJ/mol) |
| --- | --- | --- |
| C-O | O=[C]c1c[nH]c2cc([N+](=O)[O-])ccc12 + [OH] | 458 |
| C-C | O=[C]O + O=[N+]([O-])c1ccc2[c]c[nH]c2c1 | 487 |
| O-H | [O]C(=O)c1c[nH]c2cc([N+](=O)[O-])ccc12 + [H] | 463 |
| C-H | O=C(O)c1[c][nH]c2cc([N+](=O)[O-])ccc12 + [H] | 505 |
| N-H | O=C(O)C1=C[N]c2cc([N+](=O)[O-])ccc21 + [H] | 408 |
| C-H | O=C(O)c1c[nH]c2[c]c([N+](=O)[O-])ccc12 + [H] | 488 |
| C-H | O=C(O)c1c[nH]c2cc([N+](=O)[O-])[c]cc12 + [H] | 484 |
| C-H | O=C(O)c1c[nH]c2cc([N+](=O)[O-])c[c]c12 + [H] | 483 |
| C-N | O=C(O)c1c[nH]c2c[c]ccc12 + O=[N+][O-] | 312 |

**O=C(O)c1ccc2c(-c3ccccc3)c[nH]c2c1**

| bond | radicals formed | bond dissociation enthalpy (kJ/mol) |
| --- | --- | --- |
| C-O | O=[C]c1ccc2c(-c3ccccc3)c[nH]c2c1 + [OH] | 457 |
| C-C | O=[C]O + [c]1ccc2c(-c3ccccc3)c[nH]c2c1 | 454 |
| C-C | O=C(O)c1ccc2[c]c[nH]c2c1 + [c]1ccccc1 | 526 |
| O-H | [O]C(=O)c1ccc2c(-c3ccccc3)c[nH]c2c1 + [H] | 456 |
| C-H | O=C(O)c1[c]cc2c(-c3ccccc3)c[nH]c2c1 + [H] | 477 |
| C-H | O=C(O)c1c[c]c2c(-c3ccccc3)c[nH]c2c1 + [H] | 472 |
| C-H | O=C(O)c1ccc2c(-c3[c]cccc3)c[nH]c2c1 + [H] | 470 |
| C-H | O=C(O)c1ccc2c(-c3c[c]ccc3)c[nH]c2c1 + [H] | 471 |
| C-H | O=C(O)c1ccc2c(-c3cc[c]cc3)c[nH]c2c1 + [H] | 473 |
| C-H | O=C(O)c1ccc2c(-c3ccccc3)[c][nH]c2c1 + [H] | 499 |
| N-H | O=C(O)c1ccc2c(c1)[N]C=C2c1ccccc1 + [H] | 372 |
| C-H | O=C(O)c1[c]c2[nH]cc(-c3ccccc3)c2cc1 + [H] | 480 |